**Computed conformers of NN[C@@H]1COC[C@@H](C=O)[C@@H]1/C=N/O (gas phase, atoms numbered as in the SMILES, hydrogens last, ±0.1 kcal/mol)**

| conformer | shape | relative energy (kcal/mol) |
| --- | --- | --- |
| 1 | H14-N1-N2-C3 146°; N1-N2-C3-C4 -172°; C6-C7-C8-O9 71°; C7-C10-C11-N12 -2°; C11-N12-O13-H26 -177°; N2 on C3 axial; C8 on C7 equatorial; C11 on C10 equatorial | 0.00 |
| 2 | H14-N1-N2-C3 -150°; N1-N2-C3-C4 -70°; C6-C7-C8-O9 0°; C7-C10-C11-N12 117°; C11-N12-O13-H26 -180°; N2 on C3 axial; C8 on C7 equatorial; C11 on C10 equatorial | 0.57 |
| 3 | H14-N1-N2-C3 151°; N1-N2-C3-C4 -66°; C6-C7-C8-O9 107°; C7-C10-C11-N12 -128°; C11-N12-O13-H26 178°; N2 on C3 axial; C8 on C7 equatorial; C11 on C10 equatorial; hydrogen bond N2-H···N12 2.18 Å | 0.97 |
| 4 | H14-N1-N2-C3 -27°; N1-N2-C3-C4 57°; C6-C7-C8-O9 70°; C7-C10-C11-N12 4°; C11-N12-O13-H26 -180°; N2 on C3 axial; C8 on C7 equatorial; C11 on C10 equatorial; hydrogen bond N1-H···O5 2.24 Å | 1.78 |
| 5 | H14-N1-N2-C3 -73°; N1-N2-C3-C4 67°; C6-C7-C8-O9 -4°; C7-C10-C11-N12 118°; C11-N12-O13-H26 -180°; N2 on C3 axial; C8 on C7 equatorial; C11 on C10 equatorial | 2.31 |